# Geometry of C[S@](=O)[C@@H](NC(N)=O)C(=O)O, C4H8N2O4S (calculated, isolated molecules, Å, at the energy minimum)

19
C4H8N2O4S
H 0.509 -0.565 -1.496
H 0.254 2.607 0.232
C -0.743 2.174 0.292
H -1.444 2.900 0.695
H 1.605 1.173 2.008
C 1.760 0.467 0.249
C 0.455 -0.279 0.519
N -0.101 -0.746 -0.708
O -1.126 -2.473 0.367
H -1.038 -1.886 -2.711
H -1.085 1.822 -0.679
S -0.737 0.788 1.430
O 2.268 0.447 -0.842
C -0.788 -1.952 -0.675
H 0.624 -1.093 1.228
N -1.030 -2.489 -1.910
O 0.038 1.228 2.638
H -1.693 -3.243 -1.913
O 2.274 1.120 1.277

Rotational constants (GHz): 1.394, 0.724, 0.587